Calculated effects of one substituent (gas phase, 298.15 K, machine-learned potential, ±0.02 eV)

Bond dissociation enthalpy:

substituent,molecule,product,bond dissociation enthalpy (eV)
cyclopropyl,C=CCCCCC1CC1,C=CCC[CH]CC1CC1 + [H],4.290
methyl,C=CCCCCC,C=CCC[CH]CC + [H],4.287
ethynyl,C#CCCCCC=C,C#CC[CH]CCC=C + [H],4.332
ethyl,C=CCCCCCC,C=CCC[CH]CCC + [H],4.291
isopropyl,C=CCCCCC(C)C,C=CCC[CH]CC(C)C + [H],4.273
methoxy,C=CCCCCOC,C=CCC[CH]COC + [H],4.341
tert-butyl,C=CCCCCC(C)(C)C,C=CCC[CH]CC(C)(C)C + [H],4.271
H,C=CCCCC,C=CCC[CH]C + [H],4.277
trifluoromethyl,C=CCCCCC(F)(F)F,C=CCC[CH]CC(F)(F)F + [H],4.318
methylthio,C=CCCCCSC,C=CCC[CH]CSC + [H],4.201
aminomethyl,C=CCCCCCN,C=CCC[CH]CCN + [H],4.247
vinyl,C=CCCCCC=C,C=CC[CH]CCC=C + [H],4.303

substituent,molecule,product,bond dissociation enthalpy (eV)
sulfooxy,O=S(=O)(O)Oc1cccc(CS)c1,O=S(=O)(O)Oc1cc[c]c(CS)c1 + [H],4.936
isopropyl,CC(C)c1cccc(CS)c1,CC(C)c1cc[c]c(CS)c1 + [H],4.900
4-cyanophenyl,N#Cc1ccc(-c2cccc(CS)c2)cc1,N#Cc1ccc(-c2cc[c]c(CS)c2)cc1 + [H],4.910
azido,[N-]=[N+]=Nc1cccc(CS)c1,[N-]=[N+]=Nc1cc[c]c(CS)c1 + [H],4.931
H,SCc1ccccc1,SCc1[c]cccc1 + [H],4.888
methylthio,CSc1cccc(CS)c1,CSc1cc[c]c(CS)c1 + [H],4.923
dimethoxyphosphoryloxy,COP(=O)(OC)Oc1cccc(CS)c1,COP(=O)(OC)Oc1cc[c]c(CS)c1 + [H],4.929
nitroamino,O=[N+]([O-])Nc1cccc(CS)c1,O=[N+]([O-])Nc1cc[c]c(CS)c1 + [H],4.925
cyanomethyl,N#CCc1cccc(CS)c1,N#CCc1cc[c]c(CS)c1 + [H],4.924
nitrooxy,O=[N+]([O-])Oc1cccc(CS)c1,O=[N+]([O-])Oc1cc[c]c(CS)c1 + [H],4.923

Proton affinity:

substituent	molecule	product	proton affinity (eV)
methoxycarbonyl	COC(=O)c1ncccc1S	COC(=O)c1[nH+]cccc1S	9.727
methyl	Cc1ncccc1S	Cc1[nH+]cccc1S	9.802
dimethoxyphosphoryl	COP(=O)(OC)c1ncccc1S	COP(=O)(OC)c1[nH+]cccc1S	9.837
phenyl	Sc1cccnc1-c1ccccc1	Sc1ccc[nH+]c1-c1ccccc1	9.901
tert-butyl	CC(C)(C)c1ncccc1S	CC(C)(C)c1[nH+]cccc1S	9.959
phosphono	O=P(O)(O)c1ncccc1S	O=P(O)(O)c1[nH+]cccc1S	9.488
propynyl	CC#Cc1ncccc1S	CC#Cc1[nH+]cccc1S	9.837
4-chlorophenyl	Sc1cccnc1-c1ccc(Cl)cc1	Sc1ccc[nH+]c1-c1ccc(Cl)cc1	9.801
nitro	O=[N+]([O-])c1ncccc1S	O=[N+]([O-])c1[nH+]cccc1S	9.099
H	3-mercaptopyridine, Sc1cccnc1	Sc1ccc[nH+]c1	9.586
acetoxy	CC(=O)Oc1ncccc1S	CC(=O)Oc1[nH+]cccc1S	9.697
carboxy	O=C(O)c1ncccc1S	O=C(O)c1[nH+]cccc1S	9.362